# Weakest bonds, calculated (isolated molecules, 298.15 K, machine-learned potential, ±2 kJ/mol)

molecule                          weakest bond  bond dissociation enthalpy (kJ/mol)
O=[N+]([O-])OC1CCCC(O)C1          N-O           173.0
COOC(=O)CC(F)(F)F                 O-O           159.1
O=C(CO[N+](=O)[O-])C[N+](=O)[O-]  N-O           163.4